**Computed enthalpies of isomers of C11H10FNO (isolated molecules, 298.15 K, machine-learned potential, ±0.03 eV)**

isomer: ΔH relative to the lowest isomer listed (eV)
COc1ccc(F)c2cc(N)ccc12: 0.000
N#C[C@@H](CC=O)Cc1ccc(F)cc1: 0.435
CCc1cc(-c2ccc(F)cc2)on1: 1.101
Cc1ccc(-c2cc(CF)on2)cc1: 1.301
Fc1ccc(/N=C/C=C/[C@@H]2CO2)cc1: 2.189